Geometry, calculated (gas phase, Å, at the energy minimum)

CP(C)[C@H](O)/C=C\F, C5H10FOP:

18
CP(C)[C@H](O)/C=C\F
H 2.39 -1.75 -0.31
H -1.72 -1.82 0.47
P 0.14 -1.11 -0.93
C 1.84 -0.80 -0.33
H -0.43 -1.11 1.46
H -0.18 0.73 -2.84
F -2.15 1.11 1.43
H 0.80 1.93 0.23
H -0.66 2.24 2.18
H -1.64 0.53 -0.96
C -0.64 -1.75 0.60
C -0.55 0.63 -0.93
O -0.07 1.32 -2.09
C -0.17 1.46 0.25
H 1.86 -0.37 0.67
C -0.92 1.65 1.32
H -0.26 -2.75 0.80
H 2.35 -0.14 -1.02

Rotational constants (GHz): 2.094, 1.287, 1.022

C[Si](C)(C)[C@H]1CCC[C@@H](/N=C(/NCC#N)Oc2ncno2)C1, C14H23N5O2Si:

45
C[Si](C)(C)[C@H]1CCC[C@@H](/N=C(/NCC#N)Oc2ncno2)C1
C 2.07 -2.78 2.82
H -0.93 -2.37 0.70
H 2.92 -2.74 -1.66
Si -1.80 3.03 -1.14
H -2.84 2.03 -3.17
C 2.82 -4.43 3.80
H -0.18 0.48 -1.60
C -2.45 -0.84 0.45
H -4.24 3.23 -0.70
H -3.26 -1.56 0.28
N 2.20 -3.79 4.75
O 1.69 -2.66 4.08
H -2.76 0.16 -1.42
H -1.11 -1.81 -0.95
N 2.78 -3.84 2.56
N 3.26 -2.23 0.37
C -1.11 -1.49 0.09
H -3.53 4.81 -1.02
C -1.98 2.67 -2.97
C -0.35 4.17 -0.87
H 3.59 -1.15 -1.37
H 0.08 -0.22 1.34
H 0.64 1.44 -0.39
H -0.53 5.14 -1.34
C -3.36 3.85 -0.52
C -2.68 0.43 -0.36
O 1.66 -1.81 2.03
C 0.04 -0.50 0.28
H -3.63 0.88 -0.07
H 3.51 -3.08 0.87
H 0.57 3.76 -1.29
H -2.46 -0.60 1.51
C 4.97 -2.71 -1.21
H -1.09 2.16 -3.36
H 3.34 -5.35 4.00
N 6.03 -3.15 -1.36
C 2.02 -1.73 0.67
C -1.53 1.43 -0.19
H -0.18 4.35 0.20
C -0.19 0.76 -0.54
H -3.30 4.05 0.55
H -1.49 1.71 0.87
N 1.29 -1.12 -0.15
H -2.10 3.59 -3.53
C 3.62 -2.18 -1.03

Rotational constants (GHz): 0.388, 0.114, 0.097

C[Si](C)(C)[C@H]1CCC[C@@H](/N=C(\NCC#N)Oc2ncno2)C1, C14H23N5O2Si:

45
C[Si](C)(C)[C@H]1CCC[C@@H](/N=C(\NCC#N)Oc2ncno2)C1
H 4.03 -2.92 0.11
H -1.33 -1.66 -2.81
H 0.39 3.26 0.07
C -3.78 -0.27 -1.18
N 5.89 -0.39 0.60
N 1.23 -3.08 3.61
C 3.99 -1.94 -0.37
C -0.43 0.04 -0.22
H -0.06 -0.78 -0.84
H -3.60 2.66 -2.57
H -1.19 -0.39 0.45
H 4.16 -2.08 -1.43
H 1.05 2.07 2.15
H 1.50 0.97 0.01
H -3.41 -1.11 -0.59
N 1.22 -0.50 1.51
C -1.70 -0.79 -3.35
C 0.71 0.56 0.66
H -2.33 1.96 0.46
C -3.11 1.92 -3.21
H -4.58 -0.63 -1.82
C 2.13 -2.29 3.12
H 2.47 -0.57 -0.76
H -0.27 1.54 -1.74
C 2.10 -1.28 1.07
N 2.67 -1.38 -0.19
H -1.91 3.12 -0.79
H -4.21 0.45 -0.49
H -3.84 1.55 -3.93
H -0.53 1.30 2.23
N 2.08 -1.73 5.22
H 0.60 -3.11 5.68
Si -2.41 0.50 -2.20
C -1.51 2.31 -0.18
H -0.74 3.62 1.35
C 1.24 -2.68 4.92
C -0.38 2.83 0.70
C 0.22 1.70 1.54
C 5.06 -1.09 0.18
O 2.70 -1.47 3.99
C -1.05 1.15 -1.07
H -0.86 -0.38 -3.93
H -2.32 2.43 -3.77
O 2.60 -2.29 1.87
H -2.45 -1.13 -4.06

Rotational constants (GHz): 0.371, 0.131, 0.118

NS(=O)(=O)c1ccnnc1Oc1nsc(CO)c1CCO, C10H12N4O5S2:

33
NS(=O)(=O)c1ccnnc1Oc1nsc(CO)c1CCO
H -1.56 1.53 -0.71
N 0.07 -0.25 -1.56
C -1.03 -0.25 1.55
N 4.03 0.28 0.43
H -2.67 0.97 2.06
H -3.56 -1.30 0.78
H 4.46 -0.56 0.06
H -2.91 -2.59 3.20
C 2.32 0.52 -2.94
H 3.29 0.11 1.10
C -2.35 1.15 -0.06
H -1.23 1.88 1.63
H -3.17 1.87 -0.08
S -0.27 -2.60 2.04
O 4.73 1.40 -1.62
N 0.11 -0.42 -2.88
O 1.02 0.47 0.41
H -3.25 -0.86 3.17
C 2.28 0.70 -1.58
N 0.84 -1.65 1.28
C 1.19 -0.04 -3.55
H 1.15 -0.20 -4.62
H 3.20 0.80 -3.51
C 1.10 0.29 -0.94
H -2.10 -0.52 -0.98
C 0.28 -0.48 1.08
C -1.83 1.00 1.37
O 3.19 2.54 -0.03
S 3.66 1.37 -0.70
O -2.85 -0.07 -0.57
O -3.75 -1.95 1.47
C -2.89 -1.70 2.57
C -1.49 -1.42 2.12

Rotational constants (GHz): 0.504, 0.175, 0.156

CC(C)[C@H](O)Cc1cccs1, C9H14OS:

25
CC(C)[C@H](O)Cc1cccs1
C 1.43 -1.73 -2.22
H 2.34 -0.47 -0.74
H -0.60 1.22 -1.24
C -2.40 2.94 1.21
H 2.56 -2.91 -0.09
C 1.50 -1.17 -0.80
S -2.45 0.43 1.63
H 0.59 -2.42 -2.31
C 0.26 0.27 0.90
O 0.14 0.65 -1.49
H -0.63 -1.04 -0.56
C -1.08 2.47 0.95
C -3.25 1.94 1.59
C 0.24 -0.37 -0.49
H 2.34 -2.28 -2.45
H 1.30 -0.94 -2.95
C -0.95 1.12 1.14
H 0.83 -2.95 0.24
H -2.70 3.98 1.12
H -0.26 3.10 0.65
H 1.15 0.88 0.99
H 0.31 -0.52 1.66
H -4.29 2.02 1.85
H 1.90 -1.93 1.21
C 1.71 -2.30 0.20

Rotational constants (GHz): 2.221, 0.487, 0.448